Electron affinities of radicals, calculated (gas phase, 298.15 K, machine-learned potential, ±0.8 kcal/mol):

radical,anion,electron affinity (kcal/mol)
[CH2]C(=O)NC(=Cc1nn[nH]n1)c1cnc(C)c2c1CC(C(=O)O)O2,[CH2-]C(=O)NC(=Cc1nn[nH]n1)c1cnc(C)c2c1CC(C(=O)O)O2,55.6
CC(=O)NC(=CC1=N[N]N=N1)c1cnc(C)c2c1CC(C(=O)O)O2,CC(=O)NC(=Cc1nn[n-]n1)c1cnc(C)c2c1CC(C(=O)O)O2,93.8
CC(=O)NC(=Cc1nn[nH]n1)c1cnc(C)c2c1C[C](C(=O)O)O2,CC(=O)NC(=Cc1nn[nH]n1)c1cnc(C)c2c1C[C-](C(=O)O)O2,40.6
CC(=O)NC(=Cc1nn[nH]n1)c1cnc(C)c2c1CC(C([O])=O)O2,CC(=O)NC(=Cc1nn[nH]n1)c1cnc(C)c2c1CC(C(=O)[O-])O2,99.6
CC(C)C[C](CO)C(=O)NCBr,CC(C)C[C-](CO)C(=O)NCBr,52.7
CC(C)CC(CO)C(=O)[N]CBr,CC(C)CC(CO)C(=O)[N-]CBr,86.2
CN(C)CC[CH]C#N,CN(C)CC[CH-]C#N,32.4